Calculated conformers (isolated molecules, atoms numbered as in the SMILES, hydrogens last, ±0.004 eV)

**C1CC[C@H]2CCCC[C@H]3CCCO[C@]23CC1**

conformer: shape | relative energy (eV)
- 1: C8 on C9 equatorial; C15 on C14 axial; C4 on C14 equatorial | 0.000
- 2: C8 on C9 equatorial; C15 on C14 axial; C4 on C14 equatorial | 0.053
- 3: C8 on C9 equatorial; C15 on C14 axial; C4 on C14 equatorial | 0.092
- 4: differs in other angles | 0.245
- 5: differs in other angles | 0.333

**C1CC[C@H]2CCCC[C@H]3CCCO[C@@]23CC1**

- 1: C8 on C9 axial; C15 on C14 axial; C4 on C14 equatorial | 0.000
- 2: C8 on C9 axial; C15 on C14 axial; C4 on C14 equatorial | 0.125
- 3: C8 on C9 axial; C15 on C14 axial; C4 on C14 equatorial | 0.160
- 4: C8 on C9 axial; C15 on C14 axial; C4 on C14 equatorial | 0.228

**C1CC[C@H]2CCCC[C@@H]3CCCO[C@]23CC1**

- 1: C8 on C9 axial; C15 on C14 axial; C4 on C14 equatorial | 0.000
- 2: differs in other angles | 0.122
- 3: differs in other angles | 0.167
- 4: differs in other angles | 0.225
- 5: C8 on C9 axial; C15 on C14 axial; C4 on C14 equatorial | 0.248

**C1CC[C@H]2CCCC[C@@H]3CCCO[C@@]23CC1**

- 1: C8 on C9 equatorial; C15 on C14 axial; C4 on C14 equatorial | 0.000
- 2: C8 on C9 equatorial; C15 on C14 axial; C4 on C14 equatorial | 0.126
- 3: differs in other angles | 0.249
- 4: differs in other angles | 0.279

**C1CC[C@H]2CCCC[C@H]3CCNC[C@]23CC1**

- 1: C8 on C9 equatorial; C15 on C14 axial; C4 on C14 equatorial | 0.000
- 2: differs in other angles | 0.281

**C1CC[C@H]2CCCC[C@@H]3CCNC[C@]23CC1**

- 1: C8 on C9 axial; C15 on C14 axial; C4 on C14 equatorial | 0.000
- 2: differs in other angles | 0.122
- 3: differs in other angles | 0.250